A relaxed molecule: calculated positions (bohr); atoms in the order of the SMILES, hydrogens last

**O=C1NC(=O)[C@H](Br)[C@@H]1OC(F)(F)F**

atom x y z
O1 4.041 2.640 -1.024
C2 1.816 2.275 -0.860
N3 -0.090 4.041 -1.159
C4 -2.493 3.163 -0.602
O5 -4.429 4.302 -0.897
C6 -2.168 0.509 0.470
Br7 -2.356 0.807 4.106
C8 0.476 -0.249 -0.423
O9 1.926 -1.749 1.221
C10 1.666 -4.262 0.894
F11 2.961 -5.409 2.671
F12 -0.752 -4.989 1.035
F13 2.518 -5.018 -1.356
H14 0.247 5.839 -1.691
H15 -3.679 -0.746 -0.110
H16 0.314 -1.157 -2.275

Double bonds: O1=C2, C4=O5

C6 [C@H]: H15, Br7, C8 anticlockwise seen from C4